Reaction enthalpies from bond strengths (calculated, gas phase, 298.15 K, bond dissociation enthalpies in kcal/mol, ±0.5 kcal/mol)

O=C(O)n1cccn1 + ammonia (N) → hydroxylamine (NO) + O=Cn1cccn1; broken O-C in O=C(O)n1cccn1 114.0, N-H in ammonia (N) 107.2; formed O-N in hydroxylamine (NO) 63.6, C-H in O=Cn1cccn1 98.9; ΔH 221.2 - 162.5 = 58.7 kcal/mol

O=C(O)n1ccnn1 + hydrogen ([H][H]) → water (O) + O=Cn1ccnn1; broken O-C in O=C(O)n1ccnn1 113.6, H-H in hydrogen ([H][H]) 104.1; formed O-H in water (O) 118.6, C-H in O=Cn1ccnn1 99.1; ΔH 217.7 - 217.7 = 0.0 kcal/mol